Proton affinities of C=CC(N)C(=O)OC[N+](=O)[O-] (computed, gas phase, 298.15 K, from a machine-learned potential, ±0.02 eV)

ion formed	atom	proton affinity (eV)
C=CC([NH3+])C(=O)OC[N+](=O)[O-]	N	9.235